Enthalpies of isomers (calculated, isolated molecules, 298.15 K)

**C6H4N2S (±0.4 kcal/mol)**

isomer: ΔH relative to the lowest isomer listed (kcal/mol)
c1cnc2ncsc2c1: 0.0
c1cnc2cscc2n1: 16.1

**C6H10O2 (±0.18 kcal/mol)**

CC(C)/C=C/C(=O)O: 0.0
CC(C)/C=C\C(=O)O: 1.9

**C13H15F3S (±0.7 kcal/mol)**

FC(F)(F)c1ccc([C@H]2CC[C@H](S)CC2)cc1: 0.0
CS[C@@H]1CC[C@H](c2ccc(C(F)(F)F)cc2)C1: 7.5

**C8H10O3 (±0.2 kcal/mol)**

C=CO[C@@H](C=O)/C=C/C(C)=O: 0.0
C=CO[C@@H](C=O)/C=C\C(C)=O: 1.2